**Computed geometry and vibrations (isolated molecules, Å, at the energy minimum)**

**C#CC[C@]1(S(N)(=O)=O)CNN(C(F)(F)F)[C@]1(C)C=C, C10H14F3N3O2S**

Vibrational wavenumbers, cm⁻¹: 49, 61, 66, 88, 107, 132, 139, 164, 184, 202, 216, 229, 246, 259, 280, 296, 317, 332, 342, 352, 366, 398, 405, 433, 442, 461, 483, 499, 521, 544, 573, 616, 636, 643, 651, 667, 675, 712, 754, 775, 848, 876, 906, 935, 954, 959, 972, 1007, 1031, 1038, 1047, 1056, 1073, 1104, 1124, 1148, 1167, 1184, 1198, 1206, 1249, 1264, 1281, 1296, 1321, 1329, 1350, 1369, 1402, 1428, 1449, 1478, 1494, 1496, 1511, 1529, 1590, 1692, 2175, 3063, 3074, 3094, 3103, 3152, 3154, 3156, 3173, 3173, 3250, 3459, 3490, 3553, 3673
Zero-point energy: 6.783 eV
Entropy at 298.15 K (vibrations below 60 cm^-1 counted as 60): 577.0 J/(mol K)
Rotational constants (GHz): 0.570, 0.283, 0.256

33
C#CC[C@]1(S(N)(=O)=O)CNN(C(F)(F)F)[C@]1(C)C=C C10H14F3N3O2S
C -1.451 2.828 2.352
C -1.327 1.756 1.816
C -1.227 0.485 1.103
C 0.194 0.102 0.617
S 1.042 -0.823 1.904
N 0.811 0.112 3.222
O 2.443 -0.811 1.630
O 0.323 -2.044 2.094
C 0.989 1.322 0.156
N 0.316 1.700 -1.078
N -0.137 0.461 -1.664
C 0.354 0.390 -2.985
F -0.134 1.398 -3.702
F -0.035 -0.750 -3.556
F 1.691 0.454 -3.102
C 0.087 -0.697 -0.737
C 1.351 -1.515 -1.046
C -1.082 -1.651 -0.745
C -2.179 -1.544 -1.490
H -1.563 3.765 2.840
H -1.631 -0.325 1.711
H -1.871 0.535 0.226
H 1.680 0.443 3.611
H 0.180 -0.292 3.896
H 2.022 1.051 -0.046
H 0.957 2.145 0.865
H -0.524 2.217 -0.843
H 1.432 -2.334 -0.335
H 2.258 -0.922 -0.993
H 1.265 -1.948 -2.039
H -0.958 -2.495 -0.077
H -2.950 -2.299 -1.435
H -2.325 -0.718 -2.170

**CO/N=C/C=C/Cl, C4H6ClNO**

Vibrational wavenumbers, cm⁻¹: 74, 101, 112, 186, 250, 279, 314, 378, 508, 587, 811, 858, 946, 953, 978, 1102, 1185, 1185, 1217, 1238, 1312, 1364, 1469, 1492, 1517, 1617, 1670, 3044, 3122, 3129, 3159, 3204, 3212
Zero-point energy: 2.639 eV
Entropy at 298.15 K (vibrations below 60 cm^-1 counted as 60): 373.3 J/(mol K)
Rotational constants (GHz): 20.878, 0.590, 0.576

13
CO/N=C/C=C/Cl C4H6ClNO
C 0.867 2.704 0.542
O 1.127 1.382 0.094
N -0.040 0.641 0.209
C 0.146 -0.559 -0.201
C -0.959 -1.490 -0.157
C -0.817 -2.750 -0.576
Cl -2.103 -3.888 -0.546
H 1.809 3.234 0.449
H 0.540 2.699 1.580
H 0.108 3.177 -0.081
H 1.117 -0.872 -0.575
H -1.905 -1.133 0.226
H 0.110 -3.145 -0.965

**CO/N=C\C=C/Cl, C4H6ClNO**

Vibrational wavenumbers, cm⁻¹: 46, 87, 133, 189, 199, 324, 389, 554, 564, 743, 761, 773, 897, 908, 959, 1103, 1127, 1186, 1214, 1246, 1323, 1379, 1470, 1491, 1517, 1611, 1667, 3045, 3125, 3158, 3206, 3216, 3235
Zero-point energy: 2.656 eV
Entropy at 298.15 K (vibrations below 60 cm^-1 counted as 60): 371.9 J/(mol K)
Rotational constants (GHz): 10.633, 0.777, 0.728

13
CO/N=C\C=C/Cl C4H6ClNO
C -2.004 0.394 -1.743
O -1.144 0.136 -0.643
N 0.166 0.311 -1.069
C 1.014 0.084 -0.129
C 0.697 -0.309 1.229
C 1.609 -0.537 2.180
Cl 3.308 -0.398 1.938
H -1.805 -0.303 -2.554
H -1.876 1.416 -2.096
H -3.012 0.252 -1.366
H 2.045 0.212 -0.424
H -0.342 -0.429 1.494
H 1.344 -0.829 3.183

**OB(O)/C=C/C=C\C=C/CF, C7H10BFO2**

Vibrational wavenumbers, cm⁻¹: 26, 41, 44, 62, 130, 159, 165, 211, 272, 320, 387, 393, 495, 507, 517, 549, 568, 654, 690, 754, 815, 855, 875, 964, 978, 1001, 1009, 1012, 1027, 1034, 1047, 1097, 1166, 1231, 1263, 1272, 1296, 1338, 1374, 1382, 1420, 1429, 1481, 1516, 1612, 1665, 1688, 3060, 3114, 3127, 3154, 3167, 3176, 3185, 3194, 3862, 3899
Zero-point energy: 4.508 eV
Entropy at 298.15 K (vibrations below 60 cm^-1 counted as 60): 463.0 J/(mol K)
Rotational constants (GHz): 4.024, 0.278, 0.263

21
OB(O)/C=C/C=C\C=C/CF C7H10BFO2
O 1.358 -3.618 0.187
B 1.637 -3.067 1.401
O 2.281 -3.849 2.323
C 1.220 -1.596 1.677
C 0.584 -0.843 0.757
C 0.197 0.534 0.986
C -0.427 1.350 0.107
C -0.816 0.991 -1.243
C -1.467 1.783 -2.112
C -1.937 3.172 -1.859
F -1.453 4.011 -2.860
H 1.664 -4.526 0.132
H 2.442 -3.401 3.152
H 1.441 -1.129 2.634
H 0.356 -1.294 -0.201
H 0.443 0.935 1.962
H -0.646 2.355 0.441
H -0.560 -0.004 -1.582
H -1.694 1.398 -3.098
H -3.026 3.230 -1.899
H -1.597 3.570 -0.907

**CC(=O)O[C@H]1C[C@H]1/C=C/C#N, C8H9NO2**

Vibrational wavenumbers, cm⁻¹: 32, 45, 77, 102, 109, 121, 188, 255, 309, 349, 375, 437, 479, 545, 585, 613, 679, 793, 829, 846, 882, 927, 985, 992, 998, 1047, 1062, 1073, 1074, 1124, 1174, 1190, 1237, 1266, 1281, 1327, 1391, 1410, 1422, 1480, 1488, 1496, 1690, 1816, 2274, 3067, 3142, 3154, 3173, 3183, 3185, 3195, 3202, 3252
Zero-point energy: 4.242 eV
Entropy at 298.15 K (vibrations below 60 cm^-1 counted as 60): 448.0 J/(mol K)
Rotational constants (GHz): 1.461, 0.693, 0.537

20
CC(=O)O[C@H]1C[C@H]1/C=C/C#N C8H9NO2
C 2.121 -2.145 -0.414
C 0.671 -1.779 -0.462
O -0.062 -1.894 -1.406
O 0.260 -1.281 0.735
C -1.088 -0.879 0.761
C -1.443 0.083 1.825
C -1.408 0.543 0.372
C -0.317 1.422 -0.052
C -0.438 2.335 -1.024
C 0.655 3.171 -1.407
N 1.534 3.854 -1.727
H 2.714 -1.250 -0.239
H 2.303 -2.831 0.410
H 2.407 -2.599 -1.356
H -1.783 -1.647 0.459
H -0.635 0.430 2.453
H -2.404 -0.010 2.305
H -2.355 0.689 -0.126
H 0.635 1.314 0.454
H -1.367 2.473 -1.560

**CC(=O)O[C@H]1C[C@H]1/C=C\C#N, C8H9NO2**

Vibrational wavenumbers, cm⁻¹: 28, 40, 57, 82, 115, 164, 190, 259, 327, 358, 377, 436, 507, 596, 619, 661, 694, 768, 793, 834, 856, 922, 956, 988, 991, 1046, 1058, 1066, 1072, 1126, 1161, 1176, 1234, 1264, 1271, 1346, 1400, 1417, 1450, 1480, 1488, 1496, 1673, 1818, 2273, 3066, 3141, 3154, 3177, 3184, 3188, 3205, 3215, 3252
Zero-point energy: 4.247 eV
Entropy at 298.15 K (vibrations below 60 cm^-1 counted as 60): 446.5 J/(mol K)
Rotational constants (GHz): 1.887, 0.625, 0.554

20
CC(=O)O[C@H]1C[C@H]1/C=C\C#N C8H9NO2
C -1.051 2.858 1.041
C -1.249 1.592 0.267
O -2.180 0.840 0.363
O -0.213 1.384 -0.587
C -0.313 0.202 -1.347
C 0.955 -0.266 -1.943
C 0.320 -1.052 -0.800
C 0.963 -1.014 0.513
C 1.020 -2.047 1.367
C 0.447 -3.319 1.059
N -0.012 -4.353 0.807
H -0.168 2.762 1.671
H -1.924 3.043 1.656
H -0.882 3.688 0.359
H -1.247 0.099 -1.877
H 1.839 0.303 -1.699
H 0.934 -0.706 -2.928
H -0.177 -1.977 -1.057
H 1.426 -0.082 0.811
H 1.511 -1.955 2.324